Heats of reaction (computed, gas phase, 298.15 K, ±0.04 eV)

| reaction | reaction enthalpy (eV) | ΔG (eV) |
| --- | --- | --- |
| CC(=O)Oc1cccc(O)c1-c1ccccc1 + methane (C) ⇌ ethane (CC) + O=COc1cccc(O)c1-c1ccccc1 | 0.460 | 0.444 |
| CC(=O)Oc1cccc(S(C)(=O)=O)c1[N+](=O)[O-] + nitric acid (O[N+](=O)[O-]) ⇌ CC(=O)Oc1c([N+](=O)[O-])ccc(S(C)(=O)=O)c1[N+](=O)[O-] + water (O) | -0.966 | -0.894 |
| CC(=O)Oc1cccc(S)c1C(N)=O + chlorine (ClCl) ⇌ CC(=O)Oc1cc(Cl)cc(S)c1C(N)=O + hydrogen chloride (Cl) | -1.234 | -1.209 |